Computed bond lengths and angles of O=C1O[C@H](F)C[C@@H]1CO (isolated molecules, atoms numbered as in the SMILES, hydrogens last)

bond	length (Å)
O1=C2	1.195
C2-O3	1.368
O3-C4	1.401
C4-F5	1.375
C4-C6	1.519
C6-C7	1.524
C7-C8	1.532
C8-O9	1.406
C7-C2	1.513
C4-H10	1.085
C6-H11	1.088
C6-H12	1.087
C7-H13	1.088
C8-H14	1.089
C8-H15	1.095
O9-H16	0.963

angle	value (degrees)
O1-C2-O3	121.8
O1-C2-C7	128.0
O3-C2-C7	110.1
C2-O3-C4	110.2
O3-C4-F5	107.8
O3-C4-C6	106.9
F5-C4-C6	109.8
C4-C6-C7	103.1
C6-C7-C8	114.8
C6-C7-C2	103.2
C8-C7-C2	108.5
C7-C8-O9	111.7